## Heats of reaction (calculated, gas phase, 298.15 K, ±0.4 to 1 kcal/mol)

| reaction | reaction enthalpy (kcal/mol) | Gibbs energy of reaction (kcal/mol) | log10 K |
| --- | --- | --- | --- |
| CN(C)C(CC#N)CCC#N + chlorine (ClCl) → CN(C)C(CC#N)CC(Cl)C#N + hydrogen chloride (Cl) | -24.0 | -23.2 | 17.0 |
| CN(C)C(CC#N)CCC#N + chlorine (ClCl) → CN(C)C(Cl)(CC#N)CCC#N + hydrogen chloride (Cl) | -32.3 | -31.0 | 22.7 |
| CN(C)C(CC#N)CCC#N + water (O) → CN(C)C(CC#N)CCC(N)=O | -18.2 | -6.2 | 4.5 |
| CN(C)C(CC#N)CCC#N + methane (C) → acetonitrile (CC#N) + CCC(CC#N)N(C)C | 2.4 | 0.8 | -0.6 |
| CN(C)C(CC#N)CCC#N + water (O) → CN(C)C(CCC#N)CC(N)=O | -18.3 | -5.9 | 4.3 |
| CN(C)C(CC#N)CCC#N + methane (C) → acetonitrile (CC#N) + CC(CCC#N)N(C)C | 1.1 | -0.1 | 0.1 |
| C#CC(C)F + hydrogen ([H][H]) → C=CC(C)F | -43.4 | -34.4 | 25.2 |
| C#CC(C)F + chlorine (ClCl) → C#CC(F)CCl + hydrogen chloride (Cl) | -25.5 | -25.2 | 18.5 |
| C#CC(C)F + methane (C) → acetylene (C#C) + CC(C)F | 1.6 | 1.7 | -1.3 |
| C#CC(C)F + methane (C) → fluoromethylacetylene (C#CCF) + ethane (CC) | 7.4 | 6.5 | -4.8 |
| C#CC(C)F + chlorine (ClCl) → C#CC(C)(F)Cl + hydrogen chloride (Cl) | -28.7 | -28.0 | 20.5 |
| CCCC(C)(C)C(N)=O + water (O) → CCCC(C)(C)C(=O)O + ammonia (N) | 0.2 | 0.6 | -0.5 |
| CCCC(C)(C)C(N)=O + methane (C) → acetamide (CC(N)=O) + CCCC(C)C | 4.1 | 0.5 | -0.4 |
| CCCC(C)(C)C(N)=O + chlorine (ClCl) → CCCC(C)(CCl)C(N)=O + hydrogen chloride (Cl) | -27.9 | -26.7 | 19.5 |
| CCCC(C)(C)C(N)=O + chlorine (ClCl) → CCC(Cl)C(C)(C)C(N)=O + hydrogen chloride (Cl) | -31.3 | -30.1 | 22.1 |
| C(=Cc1ccco1)=Cc1ccco1 + chlorine (ClCl) → Clc1ccc(C=C=Cc2ccco2)o1 + hydrogen chloride (Cl) | -26.6 | -26.3 | 19.2 |
| C(=Cc1ccco1)=Cc1ccco1 + hydrogen bromide (Br) → BrC(C=Cc1ccco1)c1ccco1 | -25.9 | -15.4 | 11.3 |
| C(=Cc1ccco1)=Cc1ccco1 + chlorine (ClCl) → Clc1coc(C=C=Cc2ccco2)c1 + hydrogen chloride (Cl) | -25.7 | -25.5 | 18.7 |
| C(=Cc1ccco1)=Cc1ccco1 + nitric acid (O[N+](=O)[O-]) → O=[N+]([O-])c1coc(C=C=Cc2ccco2)c1 + water (O) | -27.4 | -26.1 | 19.1 |
| C(=Cc1ccco1)=Cc1ccco1 + hydrogen chloride (Cl) → ClC(=Cc1ccco1)Cc1ccco1 | -24.5 | -13.7 | 10.0 |
| C(=Cc1ccco1)=Cc1ccco1 + water (O) → OC(=Cc1ccco1)Cc1ccco1 | -27.5 | -15.9 | 11.7 |
| C(=Cc1ccco1)=Cc1ccco1 + water (O) → OC(C=Cc1ccco1)c1ccco1 | -19.0 | -8.0 | 5.8 |
| C(=Cc1ccco1)=Cc1ccco1 + methane (C) → C=C=Cc1ccco1 + 2-methylfuran (Cc1ccco1) | 5.7 | 2.7 | -2.0 |
| O=[N+]([O-])c1ccc(-c2ccc(Cl)cc2)s1 + nitric acid (O[N+](=O)[O-]) → O=[N+]([O-])c1cc(-c2ccc(Cl)cc2)sc1[N+](=O)[O-] + water (O) | -17.6 | -16.2 | 11.9 |
| O=[N+]([O-])c1ccc(-c2ccc(Cl)cc2)s1 + chlorine (ClCl) → O=[N+]([O-])c1cc(Cl)c(-c2ccc(Cl)cc2)s1 + hydrogen chloride (Cl) | -26.0 | -25.4 | 18.6 |
| O=[N+]([O-])c1ccc(-c2ccc(Cl)cc2)s1 + nitric acid (O[N+](=O)[O-]) → O=[N+]([O-])c1ccc(-c2ccc(Cl)cc2[N+](=O)[O-])s1 + water (O) | -22.8 | -21.2 | 15.6 |
| O=[N+]([O-])c1ccc(-c2ccc(Cl)cc2)s1 + chlorine (ClCl) → O=[N+]([O-])c1ccc(-c2ccc(Cl)cc2Cl)s1 + hydrogen chloride (Cl) | -26.4 | -25.6 | 18.8 |
| O=[N+]([O-])c1ccc(-c2ccc(Cl)cc2)s1 + 3 hydrogen ([H][H]) → Nc1ccc(-c2ccc(Cl)cc2)s1 + 2 water (O) | -109.4 | -106.7 | 78.2 |
| Nc1cc(C(=O)O)no1 + chlorine (ClCl) → Nc1onc(C(=O)O)c1Cl + hydrogen chloride (Cl) | -23.1 | -22.7 | 16.6 |
| Nc1cc(C(=O)O)no1 + nitric acid (O[N+](=O)[O-]) → Nc1onc(C(=O)O)c1[N+](=O)[O-] + water (O) | -25.4 | -23.5 | 17.2 |
| Nc1cc(C(=O)O)no1 → Nc1ccno1 + carbon dioxide (O=C=O) | -7.1 | -17.8 | 13.0 |
| Nc1cc(C(=O)O)no1 + methanol (CO) → COC(=O)c1cc(N)on1 + water (O) | -4.4 | -3.5 | 2.5 |
| Nc1cc(C(=O)O)no1 + methylamine (CN) → CNC(=O)c1cc(N)on1 + water (O) | -10.8 | -10.5 | 7.7 |
| C=CCCN(C)C=CB(O)O + 1,3-butadiene (C=CC=C) → CN(C=CB(O)O)CCC1CC=CCC1 | -39.4 | -24.2 | 17.8 |
| C=CCCN(C)C=CB(O)O + hydrogen ([H][H]) → C=CCCN(C)CCB(O)O | -21.8 | -12.5 | 9.2 |
| C=CCCN(C)C=CB(O)O + hydrogen bromide (Br) → C=CCCN(C)C(Br)CB(O)O | -15.5 | -3.5 | 2.6 |
| C=CCCN(C)C=CB(O)O + 1,3-butadiene (C=CC=C) → C=CCCN(C)C1CC=CCC1B(O)O | -27.9 | -11.4 | 8.4 |
| C=CCCN(C)C=CB(O)O + methane (C) → ethylene (C=C) + CCCN(C)C=CB(O)O | 4.7 | 3.7 | -2.7 |
| C=CCCN(C)C=CB(O)O + hydrogen chloride (Cl) → C=CCCN(C)C(Cl)CB(O)O | -13.0 | -1.3 | 1.0 |
| C=CCCN(C)C=CB(O)O + hydrogen bromide (Br) → CC(Br)CCN(C)C=CB(O)O | -20.5 | -8.9 | 6.5 |
| C=CCCN(C)C=CB(O)O + hydrogen ([H][H]) → CCCCN(C)C=CB(O)O | -30.5 | -21.8 | 16.0 |
| C=COC(C=CCF)[N+](=O)[O-] + hydrogen ([H][H]) → CCOC(C=CCF)[N+](=O)[O-] | -29.3 | -21.5 | 15.7 |
| C=COC(C=CCF)[N+](=O)[O-] + water (O) → C=COC(C(O)CCF)[N+](=O)[O-] | -13.1 | -1.2 | 0.9 |
| C=COC(C=CCF)[N+](=O)[O-] + 1,3-butadiene (C=CC=C) → C=COC(C1CC=CCC1CF)[N+](=O)[O-] | -41.1 | -25.6 | 18.8 |
| C=COC(C=CCF)[N+](=O)[O-] + hydrogen bromide (Br) → C=COC(C(Br)CCF)[N+](=O)[O-] | -16.3 | -4.9 | 3.6 |
| C=COC(C=CCF)[N+](=O)[O-] + bromine (BrBr) → C=COC(C(Br)C(Br)CF)[N+](=O)[O-] | -25.4 | -13.8 | 10.1 |
| C=COC(C=CCF)[N+](=O)[O-] + 1,3-butadiene (C=CC=C) → O=[N+]([O-])C(C=CCF)OC1CC=CCC1 | -40.5 | -25.9 | 19.0 |
| C=COC(C=CCF)[N+](=O)[O-] + bromine (BrBr) → O=[N+]([O-])C(C=CCF)OC(Br)CBr | -26.7 | -15.3 | 11.2 |
| C=COC(C=CCF)[N+](=O)[O-] + hydrogen chloride (Cl) → C=COC(C(Cl)CCF)[N+](=O)[O-] | -14.5 | -3.2 | 2.4 |
| C#Cc1cncc(Cl)n1 + hydrogen ([H][H]) → C=Cc1cncc(Cl)n1 | -45.2 | -36.2 | 26.5 |
| C#Cc1cncc(Cl)n1 + chlorine (ClCl) → C#Cc1cnc(Cl)c(Cl)n1 + hydrogen chloride (Cl) | -27.8 | -27.3 | 20.0 |
| C#Cc1cncc(Cl)n1 + chlorine (ClCl) → C#Cc1nc(Cl)cnc1Cl + hydrogen chloride (Cl) | -28.1 | -27.6 | 20.2 |
| C#Cc1cncc(Cl)n1 + nitric acid (O[N+](=O)[O-]) → C#Cc1nc(Cl)cnc1[N+](=O)[O-] + water (O) | -21.4 | -20.5 | 15.0 |
| C#Cc1cncc(Cl)n1 + nitric acid (O[N+](=O)[O-]) → C#Cc1cnc([N+](=O)[O-])c(Cl)n1 + water (O) | -20.9 | -19.8 | 14.5 |
| C=CC([SiH3])CC(C=C)C=O + hydrogen bromide (Br) → C=CC([SiH3])CC(C=O)C(C)Br | -18.1 | -6.7 | 4.9 |
| C=CC([SiH3])CC(C=C)C=O + water (O) → C=CC([SiH3])CC(C=O)C(C)O | -12.5 | 0.1 | -0.1 |
| C=CC([SiH3])CC(C=C)C=O + water (O) → C=CC([SiH3])CC(C=C)C(O)O | -8.0 | 4.0 | -3.0 |
| C=CC([SiH3])CC(C=C)C=O + water (O) → C=CC([SiH3])CC(C=O)CCO | -7.2 | 4.2 | -3.1 |
| C=CC([SiH3])CC(C=C)C=O + hydrogen ([H][H]) → C=CC([SiH3])CC(C=O)CC | -29.5 | -20.6 | 15.1 |
| C=CC([SiH3])CC(C=C)C=O + hydrogen ([H][H]) → C=CC([SiH3])CC(C=C)CO | -17.4 | -8.1 | 5.9 |
| C=CC([SiH3])CC(C=C)C=O + hydrogen peroxide (OO) → C=CC([SiH3])CC(C=C)C(=O)O + water (O) | -87.0 | -84.8 | 62.2 |
| C=CC([SiH3])CC(C=C)C=O + bromine (BrBr) → C=CC(C=O)CC([SiH3])C(Br)CBr | -26.0 | -13.4 | 9.9 |
| NCCC(O)CCc1ccccc1 → NCCC=CCc1ccccc1 + water (O) | 12.1 | -0.2 | 0.1 |
| NCCC(O)CCc1ccccc1 + chlorine (ClCl) → NCCC(O)CCc1ccc(Cl)cc1 + hydrogen chloride (Cl) | -28.4 | -27.5 | 20.2 |
| NCCC(O)CCc1ccccc1 + chlorine (ClCl) → NCCC(O)(Cl)CCc1ccccc1 + hydrogen chloride (Cl) | -33.5 | -32.7 | 24.0 |
| NCCC(O)CCc1ccccc1 → NCCC(=O)CCc1ccccc1 + hydrogen ([H][H]) | 14.6 | 5.5 | -4.0 |
| NCCC(O)CCc1ccccc1 + nitric acid (O[N+](=O)[O-]) → NCCC(O)CCc1ccccc1[N+](=O)[O-] + water (O) | -27.7 | -25.4 | 18.7 |
| NCCC(O)CCc1ccccc1 + chlorine (ClCl) → NCCC(O)CCc1ccccc1Cl + hydrogen chloride (Cl) | -29.2 | -28.5 | 20.9 |
| NCCC(O)CCc1ccccc1 + chlorine (ClCl) → NCCC(O)C(Cl)Cc1ccccc1 + hydrogen chloride (Cl) | -31.2 | -30.5 | 22.4 |
| NCCC(O)CCc1ccccc1 + methane (C) → CCCc1ccccc1 + NCCCO | 6.6 | 3.4 | -2.5 |
| CC(=O)OCC=Cc1cccc(C2CC2)c1 + hydrogen ([H][H]) → CCCc1cccc(C=CCOC(C)=O)c1 | -35.6 | -28.1 | 20.6 |
| CC(=O)OCC=Cc1cccc(C2CC2)c1 + water (O) → acetic acid (CC(=O)O) + OCC=Cc1cccc(C2CC2)c1 | 3.6 | 1.4 | -1.0 |
| CC(=O)OCC=Cc1cccc(C2CC2)c1 + hydrogen ([H][H]) → CC(=O)OCCCc1cccc(C2CC2)c1 | -28.2 | -18.6 | 13.6 |
| CC(=O)OCC=Cc1cccc(C2CC2)c1 + bromine (BrBr) → CC(=O)OCC(Br)C(Br)c1cccc(C2CC2)c1 | -25.5 | -13.2 | 9.7 |
| CC(=O)OCC=Cc1cccc(C2CC2)c1 + nitric acid (O[N+](=O)[O-]) → CC(=O)OCC=Cc1cc(C2CC2)ccc1[N+](=O)[O-] + water (O) | -27.4 | -25.9 | 19.0 |
| CC(=O)OCC=Cc1cccc(C2CC2)c1 + methane (C) → C=Cc1cccc(C2CC2)c1 + ethyl acetate (CCOC(C)=O) | 3.7 | 0.6 | -0.4 |
| CC(=O)OCC=Cc1cccc(C2CC2)c1 + hydrogen bromide (Br) → CC(=O)OCC(Br)Cc1cccc(C2CC2)c1 | -15.9 | -4.0 | 2.9 |
| CC(=O)OCC=Cc1cccc(C2CC2)c1 + hydrogen chloride (Cl) → CC(=O)OCC(Cl)Cc1cccc(C2CC2)c1 | -13.9 | -2.6 | 1.9 |